## Reaction enthalpies from bond strengths, calculated (isolated molecules, 298.15 K, bond dissociation enthalpies in kJ/mol, machine-learned potential, ±2 kJ/mol)

C=CC(S)NC=Cc1ccco1 + CCl -> C=CC(NC=Cc1ccco1)SC + Cl: ΔH -29.1 kJ/mol
  broken: S-H in C=CC(S)NC=Cc1ccco1 363.0, C-Cl in CCl 349.7
  formed: S-C in C=CC(NC=Cc1ccco1)SC 310.7, H-Cl in Cl 431.1